Geometry and vibrations of COC(Cl)(C[SiH3])OC, C4H11ClO2Si (computed, isolated molecules, Å, at the energy minimum)

Frequencies (harmonic, cm-1): 49, 107, 115, 124, 133, 190, 212, 235, 269, 329, 370, 380, 461, 531, 553, 608, 707, 775, 840, 853, 943, 966, 969, 1014, 1095, 1131, 1185, 1186, 1201, 1219, 1232, 1281, 1302, 1450, 1478, 1482, 1501, 1510, 1516, 1518, 2252, 2256, 2282, 3045, 3057, 3076, 3122, 3129, 3140, 3162, 3170
Zero-point energy: 387 kJ/mol
Entropy at 298.15 K (vibrations below 60 cm^-1 counted as 60): 429.8 J/(mol K)
Rotational constants (GHz): 1.772, 1.033, 0.927

19
COC(Cl)(C[SiH3])OC
H -1.1551 -0.3147 -2.4506
H 1.0294 0.6382 1.7041
H -1.3825 2.0461 1.0502
H 1.0250 -2.6928 0.1380
O 0.6516 -0.1731 -1.4341
O -1.0569 0.3671 -0.1152
H -1.2436 0.5119 1.9523
H -0.1860 1.1392 -2.8015
Si 0.8321 -1.7934 1.2864
Cl 0.6750 2.3246 -0.5502
H -2.6815 0.8326 0.9666
C 1.1668 0.0042 0.8291
C 0.2992 0.4965 -0.3064
H -0.5430 -1.9419 1.8013
C -1.6096 0.9817 1.0398
H 0.3470 -0.4515 -3.3994
H 2.2051 0.1138 0.5188
H 1.7761 -2.1603 2.3606
C -0.1494 0.0719 -2.5898